Isomers of C12H12N2, computed (isolated molecules, 298.15 K, machine-learned potential, ±3 kJ/mol)

| isomer | ΔH relative to the lowest isomer listed (kJ/mol) |
| --- | --- |
| C#Cc1nc2ccc(C(C)C)cc2[nH]1 | 39 |
| C#Cc1ccc2nc(C(C)C)[nH]c2c1 | 18 |
| C=Cc1nc2ccc(C3CC3)cc2[nH]1 | 5 |
| C=Cc1ccc2nc(C3CC3)[nH]c2c1 | 0 |